**Enthalpies of isomers of C13H12F2N4OS (computed, isolated molecules, 298.15 K, from a machine-learned potential, ±4 kJ/mol)**

| isomer | enthalpy above the lowest of these (kJ/mol) |
| --- | --- |
| Nc1ccc(NC(=O)[C@@H]2Cc3nnsc3C2)cc1C(F)F | 0.0 |
| Cc1cc2c(c(C(F)F)c1C(=O)Nc1nnns1)CCC2 | 15.1 |